Bonds broken and formed, calculated (isolated molecules, 298.15 K, bond dissociation enthalpies in kJ/mol, machine-learned potential, ±1.7 kJ/mol)

CO[SiH2]F + methane (C) -> fluoromethane (CF) + CO[SiH3]: ΔH 260.0 kJ/mol
  broken: F-Si in CO[SiH2]F 671.4, C-H in methane (C) 438.0
  formed: F-C in fluoromethane (CF) 461.5, Si-H in CO[SiH3] 387.9